Computed reaction energies (isolated molecules, 298.15 K, ±2 to 5 kJ/mol):

reaction	type	reaction enthalpy (kJ/mol)	Gibbs energy of reaction (kJ/mol)
C[Si](C)(C)c1cnc(Oc2ccccc2)s1 + chlorine, ClCl → C[Si](C)(C)c1cnc(Oc2ccccc2Cl)s1 + hydrogen chloride, Cl	chlorination of the aromatic ring	-118	-115
C[Si](C)(C)c1cnc(Oc2ccccc2)s1 + nitric acid, O[N+](=O)[O-] → C[Si](C)(C)c1sc(Oc2ccccc2)nc1[N+](=O)[O-] + water, O	nitration of the aromatic ring with nitric acid	-122	-113
C[Si](C)(C)c1cnc(Oc2ccccc2)s1 + nitric acid, O[N+](=O)[O-] → C[Si](C)(C)c1cnc(Oc2ccccc2[N+](=O)[O-])s1 + water, O	nitration of the aromatic ring with nitric acid	-110	-101
C[Si](C)(C)c1cnc(Oc2ccccc2)s1 + chlorine, ClCl → C[Si](C)(C)c1sc(Oc2ccccc2)nc1Cl + hydrogen chloride, Cl	chlorination of the aromatic ring	-122	-118
C[Si](C)(C)c1cnc(Oc2ccccc2)s1 + chlorine, ClCl → C[Si](C)(CCl)c1cnc(Oc2ccccc2)s1 + hydrogen chloride, Cl	chlorination of a saturated carbon	-107	-104
O=CC(O)C(O)c1cccs1 + chlorine, ClCl → O=CC(O)C(O)c1cc(Cl)cs1 + hydrogen chloride, Cl	chlorination of the aromatic ring	-115	-113
O=CC(O)C(O)c1cccs1 → O=CC(O)C(=O)c1cccs1 + hydrogen, [H][H]	loss of hydrogen from the alcohol	57	19
O=CC(O)C(O)c1cccs1 + hydroxylamine, NO → ON=CC(O)C(O)c1cccs1 + water, O	oxime formation	-52	-47
O=CC(O)C(O)c1cccs1 → O=CC=C(O)c1cccs1 + water, O	loss of water	-32	-77
O=CC(O)C(O)c1cccs1 + hydrogen, [H][H] → OCC(O)C(O)c1cccs1	hydrogenation of the C=O bond	-74	-36
O=CC(O)C(O)c1cccs1 + hydrogen peroxide, OO → O=C(O)C(O)C(O)c1cccs1 + water, O	oxidation of the C(=O)-H group with hydrogen peroxide	-364	-358
O=CC(O)C(O)c1cccs1 + water, O → OC(O)C(O)C(O)c1cccs1	hydration of the carbonyl group	-37	11
O=CC(O)C(O)c1cccs1 + nitric acid, O[N+](=O)[O-] → O=CC(O)C(O)c1cc([N+](=O)[O-])cs1 + water, O	nitration of the aromatic ring with nitric acid	-118	-112
Cc1ncc2c(n1)OCCC2 + nitric acid, O[N+](=O)[O-] → Cc1nc2c(c([N+](=O)[O-])n1)CCCO2 + water, O	nitration of the aromatic ring with nitric acid	-115	-110
Cc1ncc2c(n1)OCCC2 + chlorine, ClCl → ClCc1ncc2c(n1)OCCC2 + hydrogen chloride, Cl	chlorination of a saturated carbon	-107	-103
Cc1ncc2c(n1)OCCC2 + chlorine, ClCl → Cc1nc(Cl)c2c(n1)OCCC2 + hydrogen chloride, Cl	chlorination of the aromatic ring	-134	-132
Cc1ncc2c(n1)OCCC2 + chlorine, ClCl → Cc1ncc2c(n1)OC(Cl)CC2 + hydrogen chloride, Cl	chlorination of a saturated carbon	-134	-131
CC(=O)Oc1cccc2cc(C(F)(F)F)[nH]c12 + chlorine, ClCl → CC(=O)Oc1cc(Cl)cc2cc(C(F)(F)F)[nH]c12 + hydrogen chloride, Cl	chlorination of the aromatic ring	-119	-117
CC(=O)Oc1cccc2cc(C(F)(F)F)[nH]c12 + chlorine, ClCl → O=C(CCl)Oc1cccc2cc(C(F)(F)F)[nH]c12 + hydrogen chloride, Cl	chlorination of a saturated carbon	-84	-82
CC(=O)Oc1cccc2cc(C(F)(F)F)[nH]c12 + nitric acid, O[N+](=O)[O-] → CC(=O)Oc1cccc2c([N+](=O)[O-])c(C(F)(F)F)[nH]c12 + water, O	nitration of the aromatic ring with nitric acid	-105	-97
CC(=O)Oc1cccc2cc(C(F)(F)F)[nH]c12 + nitric acid, O[N+](=O)[O-] → CC(=O)Oc1ccc([N+](=O)[O-])c2cc(C(F)(F)F)[nH]c12 + water, O	nitration of the aromatic ring with nitric acid	-124	-117
CC(=O)Oc1cccc2cc(C(F)(F)F)[nH]c12 + water, O → acetic acid, CC(=O)O + Oc1cccc2cc(C(F)(F)F)[nH]c12	hydrolysis of the C(=O)-O bond	-4	-11
CC(=O)Oc1cccc2cc(C(F)(F)F)[nH]c12 + methane, C → ethane, CC + O=COc1cccc2cc(C(F)(F)F)[nH]c12	exchange of groups with methane	49	48
CC(=O)Oc1cccc2cc(C(F)(F)F)[nH]c12 + chlorine, ClCl → CC(=O)Oc1c(Cl)ccc2cc(C(F)(F)F)[nH]c12 + hydrogen chloride, Cl	chlorination of the aromatic ring	-109	-108
CC(=O)Oc1cccc2cc(C(F)(F)F)[nH]c12 + methane, C → CC(=O)Oc1cccc2cc(C)[nH]c12 + fluoroform, FC(F)F	exchange of groups with methane	10	1
c1cc(CNc2ccc[nH]2)cc(CNC2CCCCCC2)c1 + chlorine, ClCl → Clc1cc(CNc2ccc[nH]2)cc(CNC2CCCCCC2)c1 + hydrogen chloride, Cl	chlorination of the aromatic ring	-119	-119
c1cc(CNc2ccc[nH]2)cc(CNC2CCCCCC2)c1 + nitric acid, O[N+](=O)[O-] → O=[N+]([O-])c1ccc(CNc2ccc[nH]2)cc1CNC1CCCCCC1 + water, O	nitration of the aromatic ring with nitric acid	-125	-117
c1cc(CNc2ccc[nH]2)cc(CNC2CCCCCC2)c1 + methane, C → CNc1ccc[nH]1 + Cc1cccc(CNC2CCCCCC2)c1	exchange of groups with methane	24	5
c1cc(CNc2ccc[nH]2)cc(CNC2CCCCCC2)c1 + chlorine, ClCl → ClC(NC1CCCCCC1)c1cccc(CNc2ccc[nH]2)c1 + hydrogen chloride, Cl	chlorination of a saturated carbon	-140	-137
c1cc(CNc2ccc[nH]2)cc(CNC2CCCCCC2)c1 + methane, C → CNC1CCCCCC1 + Cc1cccc(CNc2ccc[nH]2)c1	exchange of groups with methane	22	3
c1cc(CNc2ccc[nH]2)cc(CNC2CCCCCC2)c1 + chlorine, ClCl → Clc1ccc(NCc2cccc(CNC3CCCCCC3)c2)[nH]1 + hydrogen chloride, Cl	chlorination of the aromatic ring	-120	-116
c1cc(CNc2ccc[nH]2)cc(CNC2CCCCCC2)c1 + nitric acid, O[N+](=O)[O-] → O=[N+]([O-])c1cc(CNc2ccc[nH]2)cc(CNC2CCCCCC2)c1 + water, O	nitration of the aromatic ring with nitric acid	-124	-120
C#CC=C(C)CC + bromine, BrBr → C#CC(Br)C(C)(Br)CC	addition of bromine to the C=C bond	-94	-43
C#CC=C(C)CC + chlorine, ClCl → C#CC=C(C)CCCl + hydrogen chloride, Cl	chlorination of a saturated carbon	-119	-118
C#CC=C(C)CC + hydrogen, [H][H] → C=CC=C(C)CC	hydrogenation of the C#C bond to C=C	-167	-130
C#CC=C(C)CC + water, O → C#CCC(C)(O)CC	addition of water to the C=C bond	-38	11
C#CC=C(C)CC + methane, C → C#CC=C(C)C + ethane, CC	exchange of groups with methane	9	5
C#CC=C(C)CC + hydrogen chloride, Cl → C#CC(Cl)C(C)CC	addition of hydrogen chloride to the C=C bond	-29	18
C#CC=C(C)CC + chlorine, ClCl → C#CC=C(C)C(C)Cl + hydrogen chloride, Cl	chlorination of a saturated carbon	-127	-125
C#CC=C(C)CC + hydrogen bromide, Br → C#CCC(C)(Br)CC	addition of hydrogen bromide to the C=C bond	-62	-13
COC(=O)c1cc(S(C)(=O)=O)on1 + nitric acid, O[N+](=O)[O-] → COC(=O)c1noc(S(C)(=O)=O)c1[N+](=O)[O-] + water, O	nitration of the aromatic ring with nitric acid	-62	-55
COC(=O)c1cc(S(C)(=O)=O)on1 + chlorine, ClCl → COC(=O)c1noc(S(C)(=O)=O)c1Cl + hydrogen chloride, Cl	chlorination of the aromatic ring	-83	-80
COC(=O)c1cc(S(C)(=O)=O)on1 + water, O → methanol, CO + CS(=O)(=O)c1cc(C(=O)O)no1	hydrolysis of the C(=O)-O bond	24	18
COC(=O)c1cc(S(C)(=O)=O)on1 + chlorine, ClCl → CS(=O)(=O)c1cc(C(=O)OCCl)no1 + hydrogen chloride, Cl	chlorination of a saturated carbon	-113	-109
COC(=O)c1cc(S(C)(=O)=O)on1 + chlorine, ClCl → COC(=O)c1cc(S(=O)(=O)CCl)on1 + hydrogen chloride, Cl	chlorination of a saturated carbon	-92	-89
COC(=O)c1cc(S(C)(=O)=O)on1 + methane, C → methyl formate, COC=O + Cc1cc(S(C)(=O)=O)on1	exchange of groups with methane	8	-2
CC(CN)C1CC1 + hydrogen, [H][H] → CCCC(C)CN	opening of the three-membered ring with hydrogen	-146	-116
CC(CN)C1CC1 + chlorine, ClCl → NCC(CCl)C1CC1 + hydrogen chloride, Cl	chlorination of a saturated carbon	-122	-121
CC(CN)C1CC1 + chlorine, ClCl → CC(Cl)(CN)C1CC1 + hydrogen chloride, Cl	chlorination of a saturated carbon	-140	-136
CC(CN)C1CC1 + hydrogen, [H][H] → CC(C)C(C)CN	opening of the three-membered ring with hydrogen	-147	-115
CC(CN)C1CC1 + methane, C → ethylcyclopropane, CCC1CC1 + ethylamine, CCN	exchange of groups with methane	20	10